## Calculated electron affinities of radicals (isolated molecules, 298.15 K, ±2 kJ/mol)

{"radical": "[NH]CCC(=O)ON=Cc1ccc(N)cc1", "anion": "[NH-]CCC(=O)ON=Cc1ccc(N)cc1", "electron_affinity_kj_per_mol": 101}
{"radical": "NC[CH]C(=O)ON=Cc1ccc(N)cc1", "anion": "NC[CH-]C(=O)ON=Cc1ccc(N)cc1", "electron_affinity_kj_per_mol": 194}
{"radical": "[O]N=Cc1nccnn1", "anion": "[O-]N=Cc1nccnn1", "electron_affinity_kj_per_mol": 219}
{"radical": "[NH]c1ccc(C=NOC(=O)CCN)cc1", "anion": "[NH-]c1ccc(C=NOC(=O)CCN)cc1", "electron_affinity_kj_per_mol": 233}
{"radical": "C=CC([S])OC(C)=N", "anion": "C=CC([S-])OC(C)=N", "electron_affinity_kj_per_mol": 249}
{"radical": "CC(C)(CBr)C([NH])=O", "anion": "CC(C)(CBr)C([NH-])=O", "electron_affinity_kj_per_mol": 314}
{"radical": "[O]C(=O)c1cccc(OCO)c1", "anion": "O=C([O-])c1cccc(OCO)c1", "electron_affinity_kj_per_mol": 363}